Reaction enthalpies from bond strengths (computed, gas phase, 298.15 K, bond dissociation enthalpies in kJ/mol, from a machine-learned potential, ±2 kJ/mol):

CC(C)CCCCCBr + CCl -> CCCCC(C)C + ClCCBr: ΔH -2.3 kJ/mol
  broken: C-C in CC(C)CCCCCBr 364.9, C-Cl in CCl 349.7
  formed: C-C in CCCCC(C)C 373.9, C-Cl in ClCCBr 343.0